Enthalpies of isomers of C7H4N4S, calculated (isolated molecules, 298.15 K, from a machine-learned potential, ±0.02 eV)

isomer: ΔH relative to the lowest isomer listed (eV)
C(#Cn1ncnn1)c1cccs1: 1.601
C(#Cc1ccns1)c1nc[nH]n1: 0.000